Enthalpies of isomers (calculated, gas phase, 298.15 K, ±1.2 kJ/mol)

C7H7ClO:

isomer: enthalpy above the lowest of these (kJ/mol)
Cl/C=C\Cc1ccco1: 0
Cl/C=C/Cc1ccco1: 2

C6H10O2:

CC(C)C(=O)CC=O: 0
C=C(C)[C@H](O)/C=C\O: 82
OCC[C@H]1C=COC1: 81
O/C=C(\O)CC1CC1: 114
OCC=C=CCCO: 163
COC[C@H]1C=COC1: 118
C#CC[C@H](O)COC: 197
C1OC[C@H](C2CC2)O1: 131
C=C(C)CC(=O)CO: 37
C/C=C/C(=O)COC: 89
C#CCOCOCC: 229
C#CCC(O)(O)CC: 108